Calculated isomers (isolated molecules, 298.15 K):

C17H21N3O2S (±0.3 kcal/mol)

isomer	enthalpy above the lowest of these (kcal/mol)
C=C[C@H]1CC[C@H]2[C@H]1CC[C@H]2S(=O)(=O)Nc1nc2ccccc2[nH]1	9.8
C=C[C@H]1CC[C@H]2[C@H]1CC[C@@H]2S(=O)(=O)Nc1nc2ccccc2[nH]1	8.6
C=C[C@H]1CC[C@H]2[C@@H]1CC[C@H]2S(=O)(=O)Nc1nc2ccccc2[nH]1	1.8
C=C[C@H]1CC[C@H]2[C@@H]1CC[C@@H]2S(=O)(=O)Nc1nc2ccccc2[nH]1	0.0

C2H5FS2 (±0.2 kcal/mol)

isomer	enthalpy above the lowest of these (kcal/mol)
FCSCS	5.5
CSSCF	0.0

C14H27NO2S2Si (±0.3 kcal/mol)

isomer	enthalpy above the lowest of these (kcal/mol)
C[Si](C)(C)[C@]1(S[C@H]2CO[C@@H]3CCSC[C@H]32)NCCCO1	2.4
C[Si](C)(C)[C@]1(S[C@H]2CO[C@H]3CCSC[C@H]32)NCCCO1	0.7
C[Si](C)(C)[C@]1(S[C@H]2CO[C@H]3CCSC[C@@H]32)NCCCO1	0.0

C3H6BNO4S (±0.2 kcal/mol)

isomer	enthalpy above the lowest of these (kcal/mol)
O=C(CS)O/N=C\B(O)O	0.8
O=C(CS)O/N=C/B(O)O	0.0

C14H25NO (±0.3 kcal/mol)

isomer	enthalpy above the lowest of these (kcal/mol)
C1CC[C@]23CCCC[C@@H]2CNC[C@H]3COC1	4.9
C1CC[C@]23CCCC[C@H]2CNC[C@@H]3COC1	3.8
C1CC[C@]23CCCC[C@@H]2CNC[C@@H]3COC1	0.5
C1CC[C@]23CCCC[C@H]2CNC[C@H]3COC1	0.0

C12H16N6O4 (±0.3 kcal/mol)

isomer	enthalpy above the lowest of these (kcal/mol)
NNc1cc(N(/C=N/O)C(=O)C2CCCC2)nnc1C(=O)O	0.5
NNc1cc(N(/C=N\O)C(=O)C2CCCC2)nnc1C(=O)O	0.0

C13H17F3N2 (±0.3 kcal/mol)

isomer	enthalpy above the lowest of these (kcal/mol)
C#C[C@]1(C(F)(F)F)CC[C@H]2CN[C@@H]3NCCC[C@@]231	39.6
C#C[C@]1(C(F)(F)F)CC[C@H]2CN[C@H]3NCCC[C@@]231	9.4
C#C[C@]1(C(F)(F)F)CC[C@H]2CN[C@H]3NCCC[C@]231	7.4
C#C[C@]1(C(F)(F)F)CC[C@H]2CN[C@@H]3NCCC[C@]231	0.0

C13H25N3O2S2 (±0.9 kcal/mol)

isomer	enthalpy above the lowest of these (kcal/mol)
C=CCC(=O)[C@H]1SN[C@H](N(C)C)[C@]1(C)O[C@@H](CN)SC	45.0
CS(=O)(=O)[C@]1(N)CC[C@]2(NC[C@H]3CCCN3)SCC[C@H]12	0.0